Isomers, calculated (gas phase, 298.15 K)

**C9H15F3N2O4S (±0.3 kcal/mol)**

isomer: ΔH relative to the lowest isomer listed (kcal/mol)
- N[C@@H]1CCC[C@H](S(N)(=O)=O)[C@@H]1C(=O)COC(F)(F)F: 3.0
- N[C@@H]1CCC[C@@H](S(N)(=O)=O)[C@H]1C(=O)COC(F)(F)F: 2.9
- N[C@@H]1CCC[C@@H](S(N)(=O)=O)[C@@H]1C(=O)COC(F)(F)F: 2.7
- N[C@@H]1CCC[C@H](S(N)(=O)=O)[C@H]1C(=O)COC(F)(F)F: 0.0

**C21H27NO2 (±0.3 kcal/mol)**

- Cc1cnc2cc(CCO)ccc2c1CO[C@@H]1CC[C@H]2CCC[C@@H]21: 9.2
- Cc1cnc2cc(CCO)ccc2c1CO[C@@H]1CC[C@@H]2CCC[C@H]21: 8.6
- Cc1cnc2cc(CCO)ccc2c1CO[C@@H]1CC[C@@H]2CCC[C@@H]21: 0.9
- Cc1cnc2cc(CCO)ccc2c1CO[C@@H]1CC[C@H]2CCC[C@H]21: 0.0

**C15H22N4O5 (±0.3 kcal/mol)**

- O=C(OCO[C@@H]1CCC[C@H]2CCCC[C@H]2C1)c1n[nH]c([N+](=O)[O-])n1: 2.7
- O=C(OCO[C@@H]1CCC[C@@H]2CCCC[C@H]2C1)c1n[nH]c([N+](=O)[O-])n1: 0.1
- O=C(OCO[C@@H]1CCC[C@H]2CCCC[C@@H]2C1)c1n[nH]c([N+](=O)[O-])n1: 0.1
- O=C(OCO[C@@H]1CCC[C@@H]2CCCC[C@@H]2C1)c1n[nH]c([N+](=O)[O-])n1: 0.0

**C13H16 (±0.6 kcal/mol)**

- c1ccc([C@@H]2CC[C@H]2C2CC2)cc1: 23.1
- C=C[C@@H](c1ccccc1)C1CCC1: 19.1
- C=CCc1ccc(C2CCC2)cc1: 18.3
- CCC1=C[C@@H](Cc2ccccc2)C1: 17.5
- C=C[C@@H]1CC[C@H](c2ccccc2)C1: 0.0

**C9H13ClN2O2S (±0.7 kcal/mol)**

- CN(C)CNS(=O)(=O)c1cccc(Cl)c1: 2.2
- CN(C)c1cccc(S(=O)(=O)NCCl)c1: 0.0

**C14H25N4OPS (±0.9 kcal/mol)**

- C[P@@](CCCC[C@@H]1C[C@H]2CCOC[C@@H]2CS1)c1nn[nH]n1: 12.0
- CN(c1nnc(P(C)C)s1)[C@@H]1CC[C@]2(O)CNCC[C@]12C: 0.0

**C12H20N3O3PS2 (±0.3 kcal/mol)**

- CP(C)[C@@H]1NC[C@@H]([C@@H](O)c2nccnc2S)[C@@H]1S(C)(=O)=O: 2.1
- CP(C)[C@@H]1NC[C@@H]([C@H](O)c2nccnc2S)[C@H]1S(C)(=O)=O: 1.8
- CP(C)[C@@H]1NC[C@@H]([C@@H](O)c2nccnc2S)[C@H]1S(C)(=O)=O: 1.1
- CP(C)[C@@H]1NC[C@@H]([C@H](O)c2nccnc2S)[C@@H]1S(C)(=O)=O: 0.0

**C7H12O4 (±0.2 kcal/mol)**

- CC(=O)O/C=C/[C@@H](O)CCO: 0.0
- CC(=O)O/C=C\[C@@H](O)CCO: 0.0